Geometry, computed (gas phase, Å, at the energy minimum)

O=S(=O)(N[C@@H]1CCC[C@H]2CSCCCC[C@H]2CC1)c1cccnc1, C18H28N2O2S2

52
O=S(=O)(N[C@@H]1CCC[C@H]2CSCCCC[C@H]2CC1)c1cccnc1
H -1.3758 -0.8864 2.4392
C -2.3195 -0.9993 -1.7524
O 1.4085 1.6035 4.5729
H 0.3938 3.5542 3.3660
H -1.7750 -2.4682 0.6768
C -2.5921 -0.2790 -3.0705
C -0.8922 -0.7961 -1.2177
H -0.2750 -0.4119 -2.0335
H -1.3143 -3.6053 -1.9599
C -1.2753 -2.0859 -4.3770
C 0.0722 -2.3434 1.8029
C -1.6090 -0.6021 -4.1991
C 0.4254 0.2357 2.0658
S 0.2229 -2.7056 -3.5524
H 0.3496 -4.0078 -1.6214
H -1.0595 -2.2829 -5.4268
H 2.5186 -0.0933 1.9319
H -1.2639 1.2051 -0.5665
H -3.0432 -0.6545 -1.0096
H -0.0791 -1.1361 3.5767
C 0.4471 0.5025 0.5613
C -0.2972 -1.0379 2.5132
H -2.5891 0.8022 -2.9099
N 3.2055 4.2131 0.7680
H -2.5322 -2.0590 -1.8902
C 2.2501 2.8915 2.5228
H -0.6750 -0.0550 -4.0666
H 0.2854 5.5348 1.8073
C -0.9049 0.2742 -0.1230
N 1.8074 0.2246 2.5755
H 0.7994 1.5229 0.4020
C 3.2509 3.1677 1.5928
C 2.1434 5.0202 0.8628
H 2.1284 5.8605 0.1813
H -0.0940 -3.1478 2.5205
H 4.1204 2.5265 1.5253
H -1.6537 -0.0023 0.6208
C -0.2157 -2.1104 -0.7948
H 0.8538 -1.9115 -0.6841
H -2.0424 -0.2352 -5.1324
C 1.1589 3.7436 2.6267
H -0.0778 1.0667 2.5660
H -0.6718 -3.7954 0.4392
O 3.7274 1.1613 3.7489
H 1.2026 -0.1459 0.1115
S 2.3483 1.4334 3.5141
C -0.3114 -3.1824 -1.8895
H -3.6026 -0.5358 -3.3981
H -2.1139 -2.7293 -4.1038
C 1.1073 4.8353 1.7705
H 1.1446 -2.3664 1.5841
C -0.7163 -2.7073 0.5324

Rotational constants (GHz): 0.346, 0.105, 0.092

CCO[C@@H]1CCS[C@@H](C(=O)O[C@@]23CCCO[C@@H]2[C@H](C#N)CC3)CC1, C18H27NO4S

51
CCO[C@@H]1CCS[C@@H](C(=O)O[C@@]23CCCO[C@@H]2[C@H](C#N)CC3)CC1
C -1.6664 3.0362 1.4568
H 2.7469 -1.1893 -1.3593
H 2.2675 0.4918 0.2593
H -0.0611 2.9770 2.9631
H 2.3896 -4.6215 -5.7199
H -2.8132 1.8359 0.0472
H 1.2610 -4.4806 -4.3727
C 2.2553 -4.2043 -4.7218
H 2.1581 -1.9841 0.0787
H -0.7057 -0.7989 3.6375
O 0.1341 0.9351 1.5551
H 2.2881 0.4905 -2.8422
S 0.5526 1.1200 -1.2910
C 0.8122 -2.1065 -1.5937
H -0.1971 -1.8625 -1.2606
C -1.4980 2.2555 5.0343
O -1.9439 2.8112 3.8046
C -2.1872 4.3966 1.5477
H -3.7097 2.3016 1.4886
H -2.1751 -0.1612 1.1867
C 2.4286 -2.6986 -4.7519
H -0.8885 3.0253 0.6928
H -2.5081 0.3870 4.8337
C -2.7400 1.9745 1.1230
C 0.9243 -1.8765 -3.0957
H 1.7236 -2.2438 -5.4552
C 1.8541 -1.3552 -0.7591
H 2.9894 -4.6526 -4.0552
C -0.6086 0.2719 3.7992
C 0.4222 -0.2453 0.9832
H -0.5776 -0.3814 -3.4469
C -1.0439 2.5384 2.7583
C -0.9474 1.0255 2.5222
H 0.9494 -3.1750 -1.4273
N -2.6038 5.4743 1.5945
C -2.2835 0.6913 1.8505
H 0.4400 0.4775 4.0315
H -2.1882 2.6164 5.7927
H -0.4962 2.6392 5.2638
C 1.4046 -0.0352 -0.1513
H -3.0025 0.4163 2.6194
H 0.6937 -0.4496 -4.6581
H 0.2800 -2.6126 -3.5891
O 2.2796 -2.1236 -3.4643
C -1.4841 0.7420 4.9588
C 1.2157 0.6667 -2.9128
H -1.1099 0.3267 5.8952
O -0.0422 -1.3048 1.3147
H 1.0785 1.5754 -3.4987
C 0.4995 -0.4972 -3.5830
H 3.4336 -2.4399 -5.0831

Rotational constants (GHz): 0.521, 0.105, 0.093